Bonds broken and formed (calculated, isolated molecules, 298.15 K, bond dissociation enthalpies in kJ/mol, machine-learned potential, ±2 kJ/mol)

CC(=O)C1CCCC(C#N)O1 + water (O) -> CC(=O)C1CCCC(O)O1 + hydrogen cyanide (C#N): ΔH 30.7 kJ/mol
  broken: C-C in CC(=O)C1CCCC(C#N)O1 480.2, O-H in water (O) 496.4
  formed: C-O in CC(=O)C1CCCC(O)O1 417.6, C-H in hydrogen cyanide (C#N) 528.3